Computed forces (±0.9 kJ/mol/Å), one bond to hydrogen stretched or pressed. Atoms in the order of the SMILES, hydrogens last

| molecule | bond | relaxed length (Å) | length (Å) | force on H, away from its neighbour (kJ/mol/Å) | energy above the relaxed shape (kJ/mol) |
| --- | --- | --- | --- | --- | --- |
| O=C(O)[C@@H]1CC[C@@H]1CCO | C8–H19 | 1.093 | 1.311 | -375.3 | 50.5 |
| COc1ccc(-c2ccc(S)o2)cc1 | C8–H20 | 1.075 | 1.183 | -279.2 | 16.6 |